Calculated bonds broken and formed (gas phase, 298.15 K, bond dissociation enthalpies in kcal/mol, ±0.5 kcal/mol)

CCCNC[N+](=O)[O-] + hydrogen peroxide (OO) -> water (O) + CC(O)CNC[N+](=O)[O-]
Broken: H-C in CCCNC[N+](=O)[O-] 99.1, O-O in hydrogen peroxide (OO) 50.1
Formed: H-O in water (O) 118.6, C-O in CC(O)CNC[N+](=O)[O-] 96.7
ΔH = 149.2 - 215.3 = -66.1 kcal/mol

CCNCC(C)=O + chlorine (ClCl) -> CCNC(Cl)C(C)=O + hydrogen chloride (Cl)
Broken: C-H in CCNCC(C)=O 75.3, Cl-Cl in chlorine (ClCl) 57.8
Formed: C-Cl in CCNC(Cl)C(C)=O 64.7, H-Cl in hydrogen chloride (Cl) 103.0
ΔH = 133.1 - 167.7 = -34.6 kcal/mol